Computed conformers (isolated molecules, atoms numbered as in the SMILES, hydrogens last, ±0.1 kcal/mol)

**C=CO[C@@H](C#N)/C=C/c1ccc(F)cc1**

| conformer | shape | energy above the lowest (kcal/mol) |
| --- | --- | --- |
| 1 | C1-C2-O3-C4 -4°; C2-O3-C4-C5 73°; O3-C4-C7-C8 -123°; C7-C8-C9-C10 -6° | 0.00 |
| 2 | C1-C2-O3-C4 -3°; C2-O3-C4-C5 72°; O3-C4-C7-C8 122°; C7-C8-C9-C10 168° | 0.44 |
| 3 | C1-C2-O3-C4 -4°; C2-O3-C4-C5 72°; O3-C4-C7-C8 2°; C7-C8-C9-C10 -13° | 0.90 |
| 4 | C1-C2-O3-C4 2°; C2-O3-C4-C5 -63°; O3-C4-C7-C8 -141°; C7-C8-C9-C10 8° | 1.58 |
| 5 | C1-C2-O3-C4 9°; C2-O3-C4-C5 155°; O3-C4-C7-C8 -3°; C7-C8-C9-C10 17° | 1.81 |

**N#CC[C@@H]1C[C@@H]1/C=C/C(F)F**

| conformer | shape | energy above the lowest (kcal/mol) |
| --- | --- | --- |
| 1 | C2-C3-C4-C5 149°; C5-C6-C7-C8 18°; C7-C8-C9-F10 120° | 0.00 |
| 2 | C2-C3-C4-C5 -79°; C5-C6-C7-C8 13°; C7-C8-C9-F10 119° | 0.70 |
| 3 | C2-C3-C4-C5 148°; C5-C6-C7-C8 151°; C7-C8-C9-F10 7° | 0.70 |
| 4 | C2-C3-C4-C5 155°; C5-C6-C7-C8 21°; C7-C8-C9-F10 126° | 1.08 |
| 5 | C2-C3-C4-C5 -87°; C5-C6-C7-C8 -143°; C7-C8-C9-F10 -120° | 2.52 |

**N#CC[C@@H]1C[C@@H]1/C=C\C(F)F**

| conformer | shape | energy above the lowest (kcal/mol) |
| --- | --- | --- |
| 1 | C2-C3-C4-C5 152°; C5-C6-C7-C8 41°; C7-C8-C9-F10 141° | 0.00 |
| 2 | C2-C3-C4-C5 145°; C5-C6-C7-C8 -164°; C7-C8-C9-F10 -135° | 0.50 |
| 3 | C2-C3-C4-C5 -85°; C5-C6-C7-C8 -149°; C7-C8-C9-F10 110° | 0.76 |
| 4 | C2-C3-C4-C5 -83°; C5-C6-C7-C8 41°; C7-C8-C9-F10 140° | 0.87 |

**N#CC[C@@H]1C[C@H]1/C=C/C(F)F**

| conformer | shape | energy above the lowest (kcal/mol) |
| --- | --- | --- |
| 1 | C2-C3-C4-C5 36°; C5-C6-C7-C8 -12°; C7-C8-C9-F10 124° | 0.00 |
| 2 | C2-C3-C4-C5 35°; C5-C6-C7-C8 87°; C7-C8-C9-F10 120° | 0.16 |
| 3 | C2-C3-C4-C5 154°; C5-C6-C7-C8 90°; C7-C8-C9-F10 -124° | 0.86 |
| 4 | C2-C3-C4-C5 37°; C5-C6-C7-C8 89°; C7-C8-C9-F10 125° | 0.98 |
| 5 | C2-C3-C4-C5 -81°; C5-C6-C7-C8 31°; C7-C8-C9-F10 -5° | 1.64 |